**Molecules in contact, calculated (gas phase, best geometry found, against the relaxed molecules far apart, ±0.4 kJ/mol)**

pair: interaction energy (kJ/mol)
- Cl (hydrogen chloride) with C1CCOC1 (tetrahydrofuran): -35.0
- N#Cc1ccccc1 (benzonitrile) with O=CC=O (glyoxal): -22.1

15
Cl and C1CCOC1, interaction energy -35.0 kJ/mol
Cl 1.45 -2.68 -1.43
H 1.08 -1.42 -1.39
C -1.07 -0.14 0.65
C 0.00 0.84 1.12
C 1.12 0.59 0.12
O 0.49 0.13 -1.09
C -0.92 -0.03 -0.86
H -2.07 0.12 0.99
H -0.84 -1.15 0.98
H -0.36 1.86 1.04
H 0.32 0.67 2.15
H 1.69 1.49 -0.12
H 1.80 -0.19 0.46
H -1.45 0.84 -1.25
H -1.25 -0.92 -1.39

19
N#Cc1ccccc1 and O=CC=O, interaction energy -22.1 kJ/mol
N -1.62 1.67 0.26
C -1.17 0.60 0.30
C -0.58 -0.71 0.33
C 0.67 -0.91 -0.25
C 1.24 -2.17 -0.21
C 0.56 -3.23 0.39
C -0.69 -3.02 0.96
C -1.27 -1.76 0.94
H 1.18 -0.08 -0.71
H 2.21 -2.34 -0.66
H 1.01 -4.21 0.42
H -1.21 -3.84 1.43
H -2.24 -1.59 1.38
O 1.17 2.25 -1.41
C 0.44 3.20 -1.40
C 0.18 3.98 -0.12
O -0.35 5.06 -0.16
H -0.05 3.60 -2.29
H 0.54 3.51 0.80